Deprotonation enthalpies (calculated, gas phase, 298.15 K, ±0.5 kcal/mol)

COC(O)(CO)C(F)(F)F

ion formed: atom | deprotonation enthalpy (kcal/mol)
COC([O-])(CO)C(F)(F)F: O | 340.8

C=CC1CCCC(C(N)=O)N1

C=CC1CCCC(C([NH-])=O)N1: N | 357.4
C=CC1CCCC(C(N)=O)[N-]1: N | 371.7
C=CC1CCC[C-](C(N)=O)N1: C | 374.3

NS(=O)(=O)c1nnn[nH]1

NS(=O)(=O)c1nnn[n-]1: N | 312.9
[NH-]S(=O)(=O)c1nnn[nH]1: N | 323.7

[N-]=[N+]=NC=CCO

[N-]=[N+]=NC=CC[O-]: O | 366.1